# Computed bond strengths (gas phase, 298.15 K, ±2 kJ/mol)

## CC(C)(C)C1CN1

{"bond": "C-C", "radicals_formed": "methyl radical ([CH3]) + C[C](C)C1CN1", "bond_dissociation_enthalpy_kj_per_mol": 358.8}
{"bond": "C-C", "radicals_formed": "tert-butyl radical (C[C](C)C) + [CH]1CN1", "bond_dissociation_enthalpy_kj_per_mol": 392.6}
{"bond": "N-H", "radicals_formed": "CC(C)(C)C1C[N]1 + hydrogen atom ([H])", "bond_dissociation_enthalpy_kj_per_mol": 394.6}
{"bond": "C-H", "radicals_formed": "[CH2]C(C)(C)C1CN1 + hydrogen atom ([H])", "bond_dissociation_enthalpy_kj_per_mol": 426.2}
{"bond": "C-H", "radicals_formed": "CC(C)(C)[C]1CN1 + hydrogen atom ([H])", "bond_dissociation_enthalpy_kj_per_mol": 434.1}
{"bond": "C-H", "radicals_formed": "CC(C)(C)C1[CH]N1 + hydrogen atom ([H])", "bond_dissociation_enthalpy_kj_per_mol": 436.0}

## CN(C)CN(C)C=Cc1ccc(N)cc1

{"bond": "C-N", "radicals_formed": "[CH2]N(C)C + C[N]C=Cc1ccc(N)cc1", "bond_dissociation_enthalpy_kj_per_mol": 241.4}
{"bond": "C-N", "radicals_formed": "CN(C)C[N]C=Cc1ccc(N)cc1 + methyl radical ([CH3])", "bond_dissociation_enthalpy_kj_per_mol": 263.8}
{"bond": "C-N", "radicals_formed": "C[N]C + [CH2]N(C)C=Cc1ccc(N)cc1", "bond_dissociation_enthalpy_kj_per_mol": 304.1}
{"bond": "C-N", "radicals_formed": "methyl radical ([CH3]) + C[N]CN(C)C=Cc1ccc(N)cc1", "bond_dissociation_enthalpy_kj_per_mol": 333.8}
{"bond": "N-H", "radicals_formed": "CN(C)CN(C)C=Cc1ccc([NH])cc1 + hydrogen atom ([H])", "bond_dissociation_enthalpy_kj_per_mol": 358.7}
{"bond": "C-H", "radicals_formed": "[CH2]N(C=Cc1ccc(N)cc1)CN(C)C + hydrogen atom ([H])", "bond_dissociation_enthalpy_kj_per_mol": 380.1}
{"bond": "C-H", "radicals_formed": "[CH2]N(C)CN(C)C=Cc1ccc(N)cc1 + hydrogen atom ([H])", "bond_dissociation_enthalpy_kj_per_mol": 386.4}
{"bond": "C-H", "radicals_formed": "CN(C)[CH]N(C)C=Cc1ccc(N)cc1 + hydrogen atom ([H])", "bond_dissociation_enthalpy_kj_per_mol": 389.6}
{"bond": "C-N", "radicals_formed": "C[N]CN(C)C + [CH]=Cc1ccc(N)cc1", "bond_dissociation_enthalpy_kj_per_mol": 402.2}
{"bond": "C-N", "radicals_formed": "CN(C)CN(C)C=Cc1cc[c]cc1 + amino radical ([NH2])", "bond_dissociation_enthalpy_kj_per_mol": 433.1}
{"bond": "C-H", "radicals_formed": "CN(C)CN(C)C=[C]c1ccc(N)cc1 + hydrogen atom ([H])", "bond_dissociation_enthalpy_kj_per_mol": 439.3}
{"bond": "C-H", "radicals_formed": "CN(C)CN(C)[C]=Cc1ccc(N)cc1 + hydrogen atom ([H])", "bond_dissociation_enthalpy_kj_per_mol": 440.1}
{"bond": "C-H", "radicals_formed": "CN(C)CN(C)C=Cc1[c]cc(N)cc1 + hydrogen atom ([H])", "bond_dissociation_enthalpy_kj_per_mol": 465.8}
{"bond": "C-H", "radicals_formed": "CN(C)CN(C)C=Cc1c[c]c(N)cc1 + hydrogen atom ([H])", "bond_dissociation_enthalpy_kj_per_mol": 471.6}
{"bond": "C-C", "radicals_formed": "[CH]=CN(C)CN(C)C + Nc1cc[c]cc1", "bond_dissociation_enthalpy_kj_per_mol": 496.2}

## methylthiocyclopentane (CSC1CCCC1)

{"bond": "C-S", "radicals_formed": "C[S] + [CH]1CCCC1", "bond_dissociation_enthalpy_kj_per_mol": 292.1}
{"bond": "C-S", "radicals_formed": "methyl radical ([CH3]) + [S]C1CCCC1", "bond_dissociation_enthalpy_kj_per_mol": 308.2}
{"bond": "C-H", "radicals_formed": "CS[C]1CCCC1 + hydrogen atom ([H])", "bond_dissociation_enthalpy_kj_per_mol": 378.0}
{"bond": "C-H", "radicals_formed": "[CH2]SC1CCCC1 + hydrogen atom ([H])", "bond_dissociation_enthalpy_kj_per_mol": 389.8}
{"bond": "C-H", "radicals_formed": "CSC1[CH]CCC1 + hydrogen atom ([H])", "bond_dissociation_enthalpy_kj_per_mol": 402.0}
{"bond": "C-H", "radicals_formed": "CSC1C[CH]CC1 + hydrogen atom ([H])", "bond_dissociation_enthalpy_kj_per_mol": 403.3}

## C=CSC(C=C)CN

{"bond": "C-S", "radicals_formed": "C=C[S] + C=C[CH]CN", "bond_dissociation_enthalpy_kj_per_mol": 231.5}
{"bond": "C-C", "radicals_formed": "C=C[CH]SC=C + [CH2]N", "bond_dissociation_enthalpy_kj_per_mol": 272.7}
{"bond": "C-H", "radicals_formed": "C=CS[C](C=C)CN + hydrogen atom ([H])", "bond_dissociation_enthalpy_kj_per_mol": 347.8}
{"bond": "C-S", "radicals_formed": "vinyl radical ([CH]=C) + C=CC([S])CN", "bond_dissociation_enthalpy_kj_per_mol": 360.1}
{"bond": "C-N", "radicals_formed": "[CH2]C(C=C)SC=C + amino radical ([NH2])", "bond_dissociation_enthalpy_kj_per_mol": 360.1}
{"bond": "C-H", "radicals_formed": "C=CSC([CH]N)C=C + hydrogen atom ([H])", "bond_dissociation_enthalpy_kj_per_mol": 381.2}
{"bond": "C-C", "radicals_formed": "C=CS[CH]CN + vinyl radical ([CH]=C)", "bond_dissociation_enthalpy_kj_per_mol": 397.4}
{"bond": "N-H", "radicals_formed": "C=CSC(C=C)C[NH] + hydrogen atom ([H])", "bond_dissociation_enthalpy_kj_per_mol": 422.0}
{"bond": "C-H", "radicals_formed": "C=[C]SC(C=C)CN + hydrogen atom ([H])", "bond_dissociation_enthalpy_kj_per_mol": 434.7}
{"bond": "C-H", "radicals_formed": "C=[C]C(CN)SC=C + hydrogen atom ([H])", "bond_dissociation_enthalpy_kj_per_mol": 453.9}
{"bond": "C-H", "radicals_formed": "[CH]=CC(CN)SC=C + hydrogen atom ([H])", "bond_dissociation_enthalpy_kj_per_mol": 463.3}
{"bond": "C-H", "radicals_formed": "[CH]=CSC(C=C)CN + hydrogen atom ([H])", "bond_dissociation_enthalpy_kj_per_mol": 464.0}

## CC(C)C1CC(C(N)=O)CCC1N(C)C

{"bond": "C-N", "radicals_formed": "C[N]C1CCC(C(N)=O)CC1C(C)C + methyl radical ([CH3])", "bond_dissociation_enthalpy_kj_per_mol": 314.0}
{"bond": "C-N", "radicals_formed": "CC(C)C1[CH]CCC(C(N)=O)C1 + C[N]C", "bond_dissociation_enthalpy_kj_per_mol": 320.0}
{"bond": "C-C", "radicals_formed": "isopropyl radical (C[CH]C) + CN(C)C1[CH]CC(C(N)=O)CC1", "bond_dissociation_enthalpy_kj_per_mol": 352.4}
{"bond": "C-C", "radicals_formed": "CC(C)C1C[CH]CCC1N(C)C + N[C]=O", "bond_dissociation_enthalpy_kj_per_mol": 358.0}
{"bond": "C-C", "radicals_formed": "methyl radical ([CH3]) + C[CH]C1CC(C(N)=O)CCC1N(C)C", "bond_dissociation_enthalpy_kj_per_mol": 361.8}
{"bond": "C-H", "radicals_formed": "[CH2]N(C)C1CCC(C(N)=O)CC1C(C)C + hydrogen atom ([H])", "bond_dissociation_enthalpy_kj_per_mol": 375.7}
{"bond": "C-H", "radicals_formed": "CC(C)C1C[C](C(N)=O)CCC1N(C)C + hydrogen atom ([H])", "bond_dissociation_enthalpy_kj_per_mol": 386.2}
{"bond": "C-H", "radicals_formed": "CC(C)C1CC(C(N)=O)CC[C]1N(C)C + hydrogen atom ([H])", "bond_dissociation_enthalpy_kj_per_mol": 391.7}
{"bond": "C-H", "radicals_formed": "C[C](C)C1CC(C(N)=O)CCC1N(C)C + hydrogen atom ([H])", "bond_dissociation_enthalpy_kj_per_mol": 395.4}
{"bond": "C-H", "radicals_formed": "CC(C)[C]1CC(C(N)=O)CCC1N(C)C + hydrogen atom ([H])", "bond_dissociation_enthalpy_kj_per_mol": 400.8}
{"bond": "C-H", "radicals_formed": "CC(C)C1[CH]C(C(N)=O)CCC1N(C)C + hydrogen atom ([H])", "bond_dissociation_enthalpy_kj_per_mol": 405.0}
{"bond": "C-N", "radicals_formed": "CC(C)C1CC([C]=O)CCC1N(C)C + amino radical ([NH2])", "bond_dissociation_enthalpy_kj_per_mol": 407.1}
{"bond": "C-H", "radicals_formed": "CC(C)C1CC(C(N)=O)[CH]CC1N(C)C + hydrogen atom ([H])", "bond_dissociation_enthalpy_kj_per_mol": 410.9}
{"bond": "C-H", "radicals_formed": "CC(C)C1CC(C(N)=O)C[CH]C1N(C)C + hydrogen atom ([H])", "bond_dissociation_enthalpy_kj_per_mol": 413.7}
{"bond": "C-H", "radicals_formed": "[CH2]C(C)C1CC(C(N)=O)CCC1N(C)C + hydrogen atom ([H])", "bond_dissociation_enthalpy_kj_per_mol": 417.9}
{"bond": "N-H", "radicals_formed": "CC(C)C1CC(C([NH])=O)CCC1N(C)C + hydrogen atom ([H])", "bond_dissociation_enthalpy_kj_per_mol": 463.4}

## C=Cc1cc(CC)nc(C2CC2)c1

{"bond": "C-C", "radicals_formed": "[CH2]c1cc(C=C)cc(C2CC2)n1 + methyl radical ([CH3])", "bond_dissociation_enthalpy_kj_per_mol": 330.4}
{"bond": "C-H", "radicals_formed": "C=Cc1cc([CH]C)nc(C2CC2)c1 + hydrogen atom ([H])", "bond_dissociation_enthalpy_kj_per_mol": 366.1}
{"bond": "C-C", "radicals_formed": "C=Cc1c[c]nc(C2CC2)c1 + ethyl radical ([CH2]C)", "bond_dissociation_enthalpy_kj_per_mol": 413.6}
{"bond": "C-H", "radicals_formed": "C=Cc1cc(CC)nc([C]2CC2)c1 + hydrogen atom ([H])", "bond_dissociation_enthalpy_kj_per_mol": 423.6}
{"bond": "C-H", "radicals_formed": "[CH2]Cc1cc(C=C)cc(C2CC2)n1 + hydrogen atom ([H])", "bond_dissociation_enthalpy_kj_per_mol": 428.1}
{"bond": "C-H", "radicals_formed": "C=[C]c1cc(CC)nc(C2CC2)c1 + hydrogen atom ([H])", "bond_dissociation_enthalpy_kj_per_mol": 433.9}
{"bond": "C-H", "radicals_formed": "C=Cc1cc(CC)nc(C2[CH]C2)c1 + hydrogen atom ([H])", "bond_dissociation_enthalpy_kj_per_mol": 455.4}
{"bond": "C-C", "radicals_formed": "C=Cc1c[c]nc(CC)c1 + [CH]1CC1", "bond_dissociation_enthalpy_kj_per_mol": 463.2}
{"bond": "C-H", "radicals_formed": "[CH]=Cc1cc(CC)nc(C2CC2)c1 + hydrogen atom ([H])", "bond_dissociation_enthalpy_kj_per_mol": 464.6}
{"bond": "C-H", "radicals_formed": "C=Cc1[c]c(CC)nc(C2CC2)c1 + hydrogen atom ([H])", "bond_dissociation_enthalpy_kj_per_mol": 472.0}
{"bond": "C-H", "radicals_formed": "C=Cc1[c]c(C2CC2)nc(CC)c1 + hydrogen atom ([H])", "bond_dissociation_enthalpy_kj_per_mol": 472.2}
{"bond": "C-C", "radicals_formed": "vinyl radical ([CH]=C) + CCc1c[c]cc(C2CC2)n1", "bond_dissociation_enthalpy_kj_per_mol": 482.4}

## NC(=O)C1CN(C=O)CCO1

{"bond": "C-C", "radicals_formed": "N[C]=O + O=CN1C[CH]OCC1", "bond_dissociation_enthalpy_kj_per_mol": 365.2}
{"bond": "C-H", "radicals_formed": "NC(=O)[C]1CN(C=O)CCO1 + hydrogen atom ([H])", "bond_dissociation_enthalpy_kj_per_mol": 378.3}
{"bond": "C-N", "radicals_formed": "NC(=O)C1C[N]CCO1 + formyl radical ([CH]=O)", "bond_dissociation_enthalpy_kj_per_mol": 394.6}
{"bond": "C-H", "radicals_formed": "NC(=O)C1CN(C=O)[CH]CO1 + hydrogen atom ([H])", "bond_dissociation_enthalpy_kj_per_mol": 395.8}
{"bond": "C-H", "radicals_formed": "NC(=O)C1CN([C]=O)CCO1 + hydrogen atom ([H])", "bond_dissociation_enthalpy_kj_per_mol": 397.3}
{"bond": "C-H", "radicals_formed": "NC(=O)C1[CH]N(C=O)CCO1 + hydrogen atom ([H])", "bond_dissociation_enthalpy_kj_per_mol": 401.9}
{"bond": "C-H", "radicals_formed": "NC(=O)C1CN(C=O)C[CH]O1 + hydrogen atom ([H])", "bond_dissociation_enthalpy_kj_per_mol": 411.9}
{"bond": "C-N", "radicals_formed": "amino radical ([NH2]) + O=[C]C1CN(C=O)CCO1", "bond_dissociation_enthalpy_kj_per_mol": 431.2}
{"bond": "N-H", "radicals_formed": "[NH]C(=O)C1CN(C=O)CCO1 + hydrogen atom ([H])", "bond_dissociation_enthalpy_kj_per_mol": 488.5}